# Deprotonation enthalpies, computed (gas phase, 298.15 K, machine-learned potential, ±0.5 kcal/mol)

## O=C(C=CCCO)CF

ion formed         atom  deprotonation enthalpy (kcal/mol)
O=C(C=CCCO)[CH-]F  C     348.0
O=C(C=CCC[O-])CF   O     365.5

## O=C(C=CCO)CCl

ion formed         atom  deprotonation enthalpy (kcal/mol)
O=C(C=CCO)[CH-]Cl  C     344.3
O=C(C=CC[O-])CCl   O     361.2

## O=C(C=CCO)CS

ion formed        atom  deprotonation enthalpy (kcal/mol)
O=C(C=CCO)C[S-]   S     337.7
O=C(C=CCO)[CH-]S  C     343.6
O=C(C=CC[O-])CS   O     359.4

## O=C(C=CF)CC1CC1

ion formed           atom  deprotonation enthalpy (kcal/mol)
O=C(C=CF)[CH-]C1CC1  C     355.9

## O=C(C=CO)CB(O)O

ion formed           atom  deprotonation enthalpy (kcal/mol)
O=C(C=C[O-])CB(O)O   O     332.9
O=C(C=CO)[CH-]B(O)O  C     338.2
O=C(C=CO)CB([O-])O   O     349.9

## O=C(C=CO)CC1CO1

ion formed           atom  deprotonation enthalpy (kcal/mol)
O=C(C=C[O-])CC1CO1   O     337.2
O=C(C=CO)[CH-]C1CO1  C     348.5

## O=C(C=CO)CCCO

ion formed         atom  deprotonation enthalpy (kcal/mol)
O=C(C=C[O-])CCCO   O     332.9
O=C(C=CO)[CH-]CCO  C     349.5
O=C(C=CO)CCC[O-]   O     370.1

## O=CCC(=O)C=CCF

ion formed          atom  deprotonation enthalpy (kcal/mol)
O=C[CH-]C(=O)C=CCF  C     330.5